Calculated enthalpies of homolysis of CSCC=CF (isolated molecules, 298.15 K, from a machine-learned potential, ±0.018 eV):

bond  radicals formed                    enthalpy of homolysis (eV)
C-S   C[S] + [CH2]C=CF                   2.561
C-S   methyl radical ([CH3]) + FC=CC[S]  3.257
C-H   CS[CH]C=CF + hydrogen atom ([H])   3.621
C-H   [CH2]SCC=CF + hydrogen atom ([H])  4.092
C-C   [CH2]SC + [CH]=CF                  4.231
C-H   CSC[C]=CF + hydrogen atom ([H])    4.854
C-H   CSCC=[C]F + hydrogen atom ([H])    4.908
C-F   [CH]=CCSC + fluorine atom ([F])    5.382